Enthalpies of homolysis (computed, gas phase, 298.15 K, some bonds left out, ±0.6 kcal/mol)

**CP(C)CC(=O)C=C(O)C1CCC1**

{"bond": "C-P", "radicals_formed": "methyl radical ([CH3]) + C[P]CC(=O)C=C(O)C1CCC1", "enthalpy_of_homolysis_kcal_per_mol": 73.6}
{"bond": "C-P", "radicals_formed": "C[P]C + [CH2]C(=O)C=C(O)C1CCC1", "enthalpy_of_homolysis_kcal_per_mol": 68.2}
{"bond": "C-C", "radicals_formed": "[CH2]P(C)C + O=[C]C=C(O)C1CCC1", "enthalpy_of_homolysis_kcal_per_mol": 84.3}
{"bond": "C-C", "radicals_formed": "CP(C)C[C]=O + [CH]=C(O)C1CCC1", "enthalpy_of_homolysis_kcal_per_mol": 109.4}
{"bond": "C-O", "radicals_formed": "CP(C)CC(=O)C=[C]C1CCC1 + hydroxyl radical ([OH])", "enthalpy_of_homolysis_kcal_per_mol": 120.5}
{"bond": "C-H", "radicals_formed": "[CH2]P(C)CC(=O)C=C(O)C1CCC1 + hydrogen atom ([H])", "enthalpy_of_homolysis_kcal_per_mol": 98.0}
{"bond": "C-H", "radicals_formed": "CP(C)[CH]C(=O)C=C(O)C1CCC1 + hydrogen atom ([H])", "enthalpy_of_homolysis_kcal_per_mol": 89.1}
{"bond": "C-H", "radicals_formed": "CP(C)CC(=O)[C]=C(O)C1CCC1 + hydrogen atom ([H])", "enthalpy_of_homolysis_kcal_per_mol": 115.8}
{"bond": "O-H", "radicals_formed": "CP(C)CC(=O)C=C([O])C1CCC1 + hydrogen atom ([H])", "enthalpy_of_homolysis_kcal_per_mol": 94.9}
{"bond": "C-H", "radicals_formed": "CP(C)CC(=O)C=C(O)[C]1CCC1 + hydrogen atom ([H])", "enthalpy_of_homolysis_kcal_per_mol": 86.6}
{"bond": "C-H", "radicals_formed": "CP(C)CC(=O)C=C(O)C1[CH]CC1 + hydrogen atom ([H])", "enthalpy_of_homolysis_kcal_per_mol": 101.2}
{"bond": "C-H", "radicals_formed": "CP(C)CC(=O)C=C(O)C1C[CH]C1 + hydrogen atom ([H])", "enthalpy_of_homolysis_kcal_per_mol": 100.4}

**CP(C)CC(=O)C=C(O)S(C)(=O)=O**

{"bond": "C-P", "radicals_formed": "methyl radical ([CH3]) + C[P]CC(=O)C=C(O)S(C)(=O)=O", "enthalpy_of_homolysis_kcal_per_mol": 74.8}
{"bond": "C-P", "radicals_formed": "C[P]C + [CH2]C(=O)C=C(O)S(C)(=O)=O", "enthalpy_of_homolysis_kcal_per_mol": 69.0}
{"bond": "C-C", "radicals_formed": "[CH2]P(C)C + CS(=O)(=O)C(O)=C[C]=O", "enthalpy_of_homolysis_kcal_per_mol": 86.9}
{"bond": "C-C", "radicals_formed": "CP(C)C[C]=O + [CH]=C(O)S(C)(=O)=O", "enthalpy_of_homolysis_kcal_per_mol": 104.7}
{"bond": "C-O", "radicals_formed": "CP(C)CC(=O)C=[C]S(C)(=O)=O + hydroxyl radical ([OH])", "enthalpy_of_homolysis_kcal_per_mol": 119.1}
{"bond": "C-S", "radicals_formed": "CP(C)CC(=O)C=C(O)[S](=O)=O + methyl radical ([CH3])", "enthalpy_of_homolysis_kcal_per_mol": 73.3}
{"bond": "C-H", "radicals_formed": "[CH2]P(C)CC(=O)C=C(O)S(C)(=O)=O + hydrogen atom ([H])", "enthalpy_of_homolysis_kcal_per_mol": 97.4}
{"bond": "C-H", "radicals_formed": "CP(C)[CH]C(=O)C=C(O)S(C)(=O)=O + hydrogen atom ([H])", "enthalpy_of_homolysis_kcal_per_mol": 87.4}
{"bond": "C-H", "radicals_formed": "CP(C)CC(=O)[C]=C(O)S(C)(=O)=O + hydrogen atom ([H])", "enthalpy_of_homolysis_kcal_per_mol": 116.1}
{"bond": "O-H", "radicals_formed": "CP(C)CC(=O)C=C([O])S(C)(=O)=O + hydrogen atom ([H])", "enthalpy_of_homolysis_kcal_per_mol": 94.1}
{"bond": "C-H", "radicals_formed": "[CH2]S(=O)(=O)C(O)=CC(=O)CP(C)C + hydrogen atom ([H])", "enthalpy_of_homolysis_kcal_per_mol": 104.8}

**CS(=O)(=O)C(O)=CC(=O)CC1CO1**

{"bond": "C-S", "radicals_formed": "methyl radical ([CH3]) + O=C(C=C(O)[S](=O)=O)CC1CO1", "enthalpy_of_homolysis_kcal_per_mol": 73.2}
{"bond": "C-O", "radicals_formed": "CS(=O)(=O)[C]=CC(=O)CC1CO1 + hydroxyl radical ([OH])", "enthalpy_of_homolysis_kcal_per_mol": 119.0}
{"bond": "C-C", "radicals_formed": "[CH]=C(O)S(C)(=O)=O + O=[C]CC1CO1", "enthalpy_of_homolysis_kcal_per_mol": 104.2}
{"bond": "C-C", "radicals_formed": "CS(=O)(=O)C(O)=C[C]=O + [CH2]C1CO1", "enthalpy_of_homolysis_kcal_per_mol": 86.7}
{"bond": "C-C", "radicals_formed": "[CH2]C(=O)C=C(O)S(C)(=O)=O + [CH]1CO1", "enthalpy_of_homolysis_kcal_per_mol": 89.0}
{"bond": "C-H", "radicals_formed": "[CH2]S(=O)(=O)C(O)=CC(=O)CC1CO1 + hydrogen atom ([H])", "enthalpy_of_homolysis_kcal_per_mol": 104.8}
{"bond": "O-H", "radicals_formed": "CS(=O)(=O)C([O])=CC(=O)CC1CO1 + hydrogen atom ([H])", "enthalpy_of_homolysis_kcal_per_mol": 93.9}
{"bond": "C-H", "radicals_formed": "CS(=O)(=O)C(O)=[C]C(=O)CC1CO1 + hydrogen atom ([H])", "enthalpy_of_homolysis_kcal_per_mol": 117.1}
{"bond": "C-H", "radicals_formed": "CS(=O)(=O)C(O)=CC(=O)[CH]C1CO1 + hydrogen atom ([H])", "enthalpy_of_homolysis_kcal_per_mol": 89.5}
{"bond": "C-H", "radicals_formed": "CS(=O)(=O)C(O)=CC(=O)C[C]1CO1 + hydrogen atom ([H])", "enthalpy_of_homolysis_kcal_per_mol": 102.5}
{"bond": "C-H", "radicals_formed": "CS(=O)(=O)C(O)=CC(=O)CC1[CH]O1 + hydrogen atom ([H])", "enthalpy_of_homolysis_kcal_per_mol": 104.1}

**CS(=O)(=O)C(O)=CC(=O)Cc1ccco1**

{"bond": "C-S", "radicals_formed": "methyl radical ([CH3]) + O=C(C=C(O)[S](=O)=O)Cc1ccco1", "enthalpy_of_homolysis_kcal_per_mol": 73.2}
{"bond": "C-O", "radicals_formed": "CS(=O)(=O)[C]=CC(=O)Cc1ccco1 + hydroxyl radical ([OH])", "enthalpy_of_homolysis_kcal_per_mol": 118.0}
{"bond": "C-C", "radicals_formed": "[CH]=C(O)S(C)(=O)=O + O=[C]Cc1ccco1", "enthalpy_of_homolysis_kcal_per_mol": 105.4}
{"bond": "C-C", "radicals_formed": "CS(=O)(=O)C(O)=C[C]=O + [CH2]c1ccco1", "enthalpy_of_homolysis_kcal_per_mol": 74.0}
{"bond": "C-C", "radicals_formed": "[CH2]C(=O)C=C(O)S(C)(=O)=O + [c]1ccco1", "enthalpy_of_homolysis_kcal_per_mol": 105.2}
{"bond": "C-H", "radicals_formed": "[CH2]S(=O)(=O)C(O)=CC(=O)Cc1ccco1 + hydrogen atom ([H])", "enthalpy_of_homolysis_kcal_per_mol": 104.8}
{"bond": "O-H", "radicals_formed": "CS(=O)(=O)C([O])=CC(=O)Cc1ccco1 + hydrogen atom ([H])", "enthalpy_of_homolysis_kcal_per_mol": 95.9}
{"bond": "C-H", "radicals_formed": "CS(=O)(=O)C(O)=[C]C(=O)Cc1ccco1 + hydrogen atom ([H])", "enthalpy_of_homolysis_kcal_per_mol": 116.8}
{"bond": "C-H", "radicals_formed": "CS(=O)(=O)C(O)=CC(=O)[CH]c1ccco1 + hydrogen atom ([H])", "enthalpy_of_homolysis_kcal_per_mol": 79.5}
{"bond": "C-H", "radicals_formed": "CS(=O)(=O)C(O)=CC(=O)Cc1[c]cco1 + hydrogen atom ([H])", "enthalpy_of_homolysis_kcal_per_mol": 120.2}
{"bond": "C-H", "radicals_formed": "CS(=O)(=O)C(O)=CC(=O)Cc1c[c]co1 + hydrogen atom ([H])", "enthalpy_of_homolysis_kcal_per_mol": 120.3}
{"bond": "C-H", "radicals_formed": "CS(=O)(=O)C(O)=CC(=O)Cc1cc[c]o1 + hydrogen atom ([H])", "enthalpy_of_homolysis_kcal_per_mol": 120.2}

**CS(=O)(=O)CC(=O)C=C(O)CO**

{"bond": "C-S", "radicals_formed": "methyl radical ([CH3]) + O=C(C=C(O)CO)C[S](=O)=O", "enthalpy_of_homolysis_kcal_per_mol": 73.2}
{"bond": "C-S", "radicals_formed": "C[S](=O)=O + [CH2]C(=O)C=C(O)CO", "enthalpy_of_homolysis_kcal_per_mol": 64.0}
{"bond": "C-C", "radicals_formed": "[CH2]S(C)(=O)=O + O=[C]C=C(O)CO", "enthalpy_of_homolysis_kcal_per_mol": 89.4}
{"bond": "C-C", "radicals_formed": "CS(=O)(=O)C[C]=O + [CH]=C(O)CO", "enthalpy_of_homolysis_kcal_per_mol": 111.1}
{"bond": "C-O", "radicals_formed": "CS(=O)(=O)CC(=O)C=[C]CO + hydroxyl radical ([OH])", "enthalpy_of_homolysis_kcal_per_mol": 120.5}
{"bond": "C-O", "radicals_formed": "[CH2]C(O)=CC(=O)CS(C)(=O)=O + hydroxyl radical ([OH])", "enthalpy_of_homolysis_kcal_per_mol": 81.0}
{"bond": "C-H", "radicals_formed": "[CH2]S(=O)(=O)CC(=O)C=C(O)CO + hydrogen atom ([H])", "enthalpy_of_homolysis_kcal_per_mol": 104.9}
{"bond": "C-H", "radicals_formed": "CS(=O)(=O)[CH]C(=O)C=C(O)CO + hydrogen atom ([H])", "enthalpy_of_homolysis_kcal_per_mol": 97.9}
{"bond": "C-H", "radicals_formed": "CS(=O)(=O)CC(=O)[C]=C(O)CO + hydrogen atom ([H])", "enthalpy_of_homolysis_kcal_per_mol": 117.8}
{"bond": "O-H", "radicals_formed": "CS(=O)(=O)CC(=O)C=C([O])CO + hydrogen atom ([H])", "enthalpy_of_homolysis_kcal_per_mol": 92.3}
{"bond": "C-H", "radicals_formed": "CS(=O)(=O)CC(=O)C=C(O)[CH]O + hydrogen atom ([H])", "enthalpy_of_homolysis_kcal_per_mol": 77.1}
{"bond": "O-H", "radicals_formed": "CS(=O)(=O)CC(=O)C=C(O)C[O] + hydrogen atom ([H])", "enthalpy_of_homolysis_kcal_per_mol": 105.6}

**CS(=O)C(O)=CC(=O)CCCl**

{"bond": "C-S", "radicals_formed": "methyl radical ([CH3]) + O=[S]C(O)=CC(=O)CCCl", "enthalpy_of_homolysis_kcal_per_mol": 53.3}
{"bond": "C-O", "radicals_formed": "CS(=O)[C]=CC(=O)CCCl + hydroxyl radical ([OH])", "enthalpy_of_homolysis_kcal_per_mol": 118.6}
{"bond": "C-C", "radicals_formed": "[CH]=C(O)S(C)=O + O=[C]CCCl", "enthalpy_of_homolysis_kcal_per_mol": 104.1}
{"bond": "C-C", "radicals_formed": "CS(=O)C(O)=C[C]=O + [CH2]CCl", "enthalpy_of_homolysis_kcal_per_mol": 85.2}
{"bond": "C-C", "radicals_formed": "[CH2]C(=O)C=C(O)S(C)=O + [CH2]Cl", "enthalpy_of_homolysis_kcal_per_mol": 82.0}
{"bond": "C-Cl", "radicals_formed": "[CH2]CC(=O)C=C(O)S(C)=O + chlorine atom ([Cl])", "enthalpy_of_homolysis_kcal_per_mol": 84.0}
{"bond": "C-H", "radicals_formed": "[CH2]S(=O)C(O)=CC(=O)CCCl + hydrogen atom ([H])", "enthalpy_of_homolysis_kcal_per_mol": 102.1}
{"bond": "O-H", "radicals_formed": "CS(=O)C([O])=CC(=O)CCCl + hydrogen atom ([H])", "enthalpy_of_homolysis_kcal_per_mol": 93.9}
{"bond": "C-H", "radicals_formed": "CS(=O)C(O)=[C]C(=O)CCCl + hydrogen atom ([H])", "enthalpy_of_homolysis_kcal_per_mol": 112.7}
{"bond": "C-H", "radicals_formed": "CS(=O)C(O)=CC(=O)[CH]CCl + hydrogen atom ([H])", "enthalpy_of_homolysis_kcal_per_mol": 92.5}
{"bond": "C-H", "radicals_formed": "CS(=O)C(O)=CC(=O)C[CH]Cl + hydrogen atom ([H])", "enthalpy_of_homolysis_kcal_per_mol": 97.9}

**CS(=O)C(O)=CC(=O)Cc1ccc(N)cc1**

{"bond": "C-S", "radicals_formed": "methyl radical ([CH3]) + Nc1ccc(CC(=O)C=C(O)[S]=O)cc1", "enthalpy_of_homolysis_kcal_per_mol": 53.0}
{"bond": "C-O", "radicals_formed": "CS(=O)[C]=CC(=O)Cc1ccc(N)cc1 + hydroxyl radical ([OH])", "enthalpy_of_homolysis_kcal_per_mol": 115.4}
{"bond": "C-C", "radicals_formed": "[CH]=C(O)S(C)=O + Nc1ccc(C[C]=O)cc1", "enthalpy_of_homolysis_kcal_per_mol": 104.4}
{"bond": "C-C", "radicals_formed": "CS(=O)C(O)=C[C]=O + [CH2]c1ccc(N)cc1", "enthalpy_of_homolysis_kcal_per_mol": 73.4}
{"bond": "C-C", "radicals_formed": "[CH2]C(=O)C=C(O)S(C)=O + Nc1cc[c]cc1", "enthalpy_of_homolysis_kcal_per_mol": 97.7}
{"bond": "C-N", "radicals_formed": "CS(=O)C(O)=CC(=O)Cc1cc[c]cc1 + amino radical ([NH2])", "enthalpy_of_homolysis_kcal_per_mol": 104.5}
{"bond": "C-H", "radicals_formed": "[CH2]S(=O)C(O)=CC(=O)Cc1ccc(N)cc1 + hydrogen atom ([H])", "enthalpy_of_homolysis_kcal_per_mol": 102.4}
{"bond": "O-H", "radicals_formed": "CS(=O)C([O])=CC(=O)Cc1ccc(N)cc1 + hydrogen atom ([H])", "enthalpy_of_homolysis_kcal_per_mol": 94.1}
{"bond": "C-H", "radicals_formed": "CS(=O)C(O)=[C]C(=O)Cc1ccc(N)cc1 + hydrogen atom ([H])", "enthalpy_of_homolysis_kcal_per_mol": 112.8}
{"bond": "C-H", "radicals_formed": "CS(=O)C(O)=CC(=O)[CH]c1ccc(N)cc1 + hydrogen atom ([H])", "enthalpy_of_homolysis_kcal_per_mol": 79.5}
{"bond": "C-H", "radicals_formed": "CS(=O)C(O)=CC(=O)Cc1[c]cc(N)cc1 + hydrogen atom ([H])", "enthalpy_of_homolysis_kcal_per_mol": 112.7}
{"bond": "C-H", "radicals_formed": "CS(=O)C(O)=CC(=O)Cc1c[c]c(N)cc1 + hydrogen atom ([H])", "enthalpy_of_homolysis_kcal_per_mol": 113.4}
{"bond": "N-H", "radicals_formed": "CS(=O)C(O)=CC(=O)Cc1ccc([NH])cc1 + hydrogen atom ([H])", "enthalpy_of_homolysis_kcal_per_mol": 90.9}

**CS(=O)CC(=O)C=C(O)c1ccc(C#N)cc1**

{"bond": "C-S", "radicals_formed": "methyl radical ([CH3]) + N#Cc1ccc(C(O)=CC(=O)C[S]=O)cc1", "enthalpy_of_homolysis_kcal_per_mol": 55.8}
{"bond": "C-S", "radicals_formed": "C[S]=O + [CH2]C(=O)C=C(O)c1ccc(C#N)cc1", "enthalpy_of_homolysis_kcal_per_mol": 48.2}
{"bond": "C-C", "radicals_formed": "[CH2]S(C)=O + N#Cc1ccc(C(O)=C[C]=O)cc1", "enthalpy_of_homolysis_kcal_per_mol": 89.3}
{"bond": "C-C", "radicals_formed": "CS(=O)C[C]=O + [CH]=C(O)c1ccc(C#N)cc1", "enthalpy_of_homolysis_kcal_per_mol": 112.0}
{"bond": "C-O", "radicals_formed": "CS(=O)CC(=O)C=[C]c1ccc(C#N)cc1 + hydroxyl radical ([OH])", "enthalpy_of_homolysis_kcal_per_mol": 111.7}
{"bond": "C-C", "radicals_formed": "CS(=O)CC(=O)C=C(O)c1cc[c]cc1 + [C]#N", "enthalpy_of_homolysis_kcal_per_mol": 133.0}
{"bond": "C-H", "radicals_formed": "[CH2]S(=O)CC(=O)C=C(O)c1ccc(C#N)cc1 + hydrogen atom ([H])", "enthalpy_of_homolysis_kcal_per_mol": 101.8}
{"bond": "C-H", "radicals_formed": "CS(=O)[CH]C(=O)C=C(O)c1ccc(C#N)cc1 + hydrogen atom ([H])", "enthalpy_of_homolysis_kcal_per_mol": 94.3}
{"bond": "C-H", "radicals_formed": "CS(=O)CC(=O)[C]=C(O)c1ccc(C#N)cc1 + hydrogen atom ([H])", "enthalpy_of_homolysis_kcal_per_mol": 116.5}
{"bond": "O-H", "radicals_formed": "CS(=O)CC(=O)C=C([O])c1ccc(C#N)cc1 + hydrogen atom ([H])", "enthalpy_of_homolysis_kcal_per_mol": 94.6}
{"bond": "C-H", "radicals_formed": "CS(=O)CC(=O)C=C(O)c1[c]cc(C#N)cc1 + hydrogen atom ([H])", "enthalpy_of_homolysis_kcal_per_mol": 113.4}
{"bond": "C-H", "radicals_formed": "CS(=O)CC(=O)C=C(O)c1c[c]c(C#N)cc1 + hydrogen atom ([H])", "enthalpy_of_homolysis_kcal_per_mol": 114.8}